## Enthalpies of homolysis (computed, gas phase, 298.15 K, machine-learned potential, ±0.5 kcal/mol)

### C=CC(CC(=O)O)OC=CC(=O)O

bond	radicals formed	enthalpy of homolysis (kcal/mol)
C-C	[CH]=C + O=C(O)C=CO[CH]CC(=O)O	99.1
C-C	C=C[CH]OC=CC(=O)O + [CH2]C(=O)O	70.4
C-C	[CH2]C(C=C)OC=CC(=O)O + O=[C]O	93.9
C-O	C=CC(C[C]=O)OC=CC(=O)O + [OH]	110.2
C-O	C=C[CH]CC(=O)O + [O]C=CC(=O)O	54.6
C-O	C=CC([O])CC(=O)O + [CH]=CC(=O)O	105.3
C-C	[CH]=COC(C=C)CC(=O)O + O=[C]O	108.4
C-O	C=CC(CC(=O)O)OC=C[C]=O + [OH]	110.2
C-H	[CH]=CC(CC(=O)O)OC=CC(=O)O + [H]	111.4
C-H	C=[C]C(CC(=O)O)OC=CC(=O)O + [H]	109.9
C-H	C=C[C](CC(=O)O)OC=CC(=O)O + [H]	86.7
C-H	C=CC([CH]C(=O)O)OC=CC(=O)O + [H]	96.0
O-H	C=CC(CC([O])=O)OC=CC(=O)O + [H]	110.5
C-H	C=CC(CC(=O)O)O[C]=CC(=O)O + [H]	110.6
C-H	C=CC(CC(=O)O)OC=[C]C(=O)O + [H]	113.7
O-H	C=CC(CC(=O)O)OC=CC([O])=O + [H]	109.4

### NC(=O)CCC(CO)C(N)=O

bond	radicals formed	enthalpy of homolysis (kcal/mol)
C-N	[NH2] + NC(=O)C(CO)CC[C]=O	101.9
C-C	N[C]=O + [CH2]CC(CO)C(N)=O	92.1
C-C	[CH2]C(N)=O + [CH2]C(CO)C(N)=O	90.8
C-C	[CH2]CC(N)=O + NC(=O)[CH]CO	89.7
C-C	NC(=O)[CH]CCC(N)=O + [CH2]O	86.1
C-O	[CH2]C(CCC(N)=O)C(N)=O + [OH]	97.9
C-C	NC(=O)CC[CH]CO + N[C]=O	90.5
C-N	NC(=O)CCC([C]=O)CO + [NH2]	104.3
N-H	[NH]C(=O)CCC(CO)C(N)=O + [H]	114.2
C-H	NC(=O)[CH]CC(CO)C(N)=O + [H]	93.8
C-H	NC(=O)C[CH]C(CO)C(N)=O + [H]	98.5
C-H	NC(=O)CC[C](CO)C(N)=O + [H]	94.3
C-H	NC(=O)CCC([CH]O)C(N)=O + [H]	94.2
O-H	NC(=O)CCC(C[O])C(N)=O + [H]	107.4
N-H	[NH]C(=O)C(CO)CCC(N)=O + [H]	115.7